# Computed reaction enthalpies from bond strengths (isolated molecules, 298.15 K, bond dissociation enthalpies in kcal/mol, ±0.5 kcal/mol)

N#Cc1cnc[nH]1 + chlorine (ClCl) -> hydrogen chloride (Cl) + N#Cc1[nH]cnc1Cl
Broken: H-C in N#Cc1cnc[nH]1 118.4, Cl-Cl in chlorine (ClCl) 57.8
Formed: H-Cl in hydrogen chloride (Cl) 103.0, C-Cl in N#Cc1[nH]cnc1Cl 99.7
ΔH = 176.2 - 202.7 = -26.5 kcal/mol